Bond strengths (computed, gas phase, 298.15 K, from a machine-learned potential, ±2 kJ/mol)

**CC(=O)OCC=NCCl**

bond  radicals formed           bond dissociation enthalpy (kJ/mol)
C-Cl  [CH2]N=CCOC(C)=O + [Cl]   312
C-O   CC([O])=O + [CH2]C=NCCl   320
C-N   CC(=O)OCC=[N] + [CH2]Cl   320
C-H   CC(=O)OCC=N[CH]Cl + [H]   359
C-H   CC(=O)O[CH]C=NCCl + [H]   363
C-C   [CH2]OC(C)=O + [CH]=NCCl  388
C-C   [CH3] + O=[C]OCC=NCCl     400
C-H   [CH2]C(=O)OCC=NCCl + [H]  413
C-H   CC(=O)OC[C]=NCCl + [H]    417
C-O   C[C]=O + [O]CC=NCCl       432

**CC(=O)OCC=NCN**

bond  radicals formed           bond dissociation enthalpy (kJ/mol)
C-N   CC(=O)OCC=[N] + [CH2]N    298
C-O   CC([O])=O + [CH2]C=NCN    318
C-N   [CH2]N=CCOC(C)=O + [NH2]  320
C-H   CC(=O)OCC=N[CH]N + [H]    320
C-C   [CH2]OC(C)=O + [CH]=NCN   367
C-H   CC(=O)O[CH]C=NCN + [H]    368
C-C   [CH3] + NCN=CCO[C]=O      397
C-H   CC(=O)OC[C]=NCN + [H]     404
C-H   [CH2]C(=O)OCC=NCN + [H]   412
C-O   C[C]=O + NCN=CC[O]        416
N-H   CC(=O)OCC=NC[NH] + [H]    424

**CC(=O)OCC=NCOC(C)=O**

bond  radicals formed                bond dissociation enthalpy (kJ/mol)
C-O   CC([O])=O + [CH2]C=NCOC(C)=O   324
C-N   CC(=O)OCC=[N] + [CH2]OC(C)=O   325
C-O   [CH2]N=CCOC(C)=O + CC([O])=O   331
C-H   CC(=O)O[CH]N=CCOC(C)=O + [H]   354
C-H   CC(=O)O[CH]C=NCOC(C)=O + [H]   375
C-C   [CH2]OC(C)=O + [CH]=NCOC(C)=O  379
C-C   CC(=O)OCC=NCO[C]=O + [CH3]     396
C-C   [CH3] + CC(=O)OCN=CCO[C]=O     399
C-O   CC(=O)OCC=NC[O] + C[C]=O       411
C-H   [CH2]C(=O)OCC=NCOC(C)=O + [H]  413
C-H   CC(=O)OC[C]=NCOC(C)=O + [H]    414
C-H   [CH2]C(=O)OCN=CCOC(C)=O + [H]  416
C-O   C[C]=O + CC(=O)OCN=CC[O]       422